**Reaction energies, computed (isolated molecules, 298.15 K, machine-learned potential, ±0.7 kcal/mol)**

{"reaction": "CN(C)c1c[nH]c(N(C)C)n1 + ClCl → CN(C)c1nc(N(C)CCl)c[nH]1 + Cl", "heat_of_reaction_kcal_per_mol": -34.5}
{"reaction": "CN(C)c1c[nH]c(N(C)C)n1 + ClCl → CN(C)c1nc(N(C)C)c(Cl)[nH]1 + Cl", "heat_of_reaction_kcal_per_mol": -24.0}
{"reaction": "CN(C)c1c[nH]c(N(C)C)n1 + O[N+](=O)[O-] → CN(C)c1nc(N(C)C)c([N+](=O)[O-])[nH]1 + O", "heat_of_reaction_kcal_per_mol": -33.9}
{"reaction": "CN(C)c1c[nH]c(N(C)C)n1 + ClCl → CN(C)c1c[nH]c(N(C)CCl)n1 + Cl", "heat_of_reaction_kcal_per_mol": -33.4}
{"reaction": "CN(C)c1c[nH]c(N)n1 + ClCl → CN(C)c1nc(N)[nH]c1Cl + Cl", "heat_of_reaction_kcal_per_mol": -23.8}
{"reaction": "CN(C)c1c[nH]c(N)n1 + O[N+](=O)[O-] → CN(C)c1nc(N)[nH]c1[N+](=O)[O-] + O", "heat_of_reaction_kcal_per_mol": -32.6}
{"reaction": "CN(C)c1c[nH]c(N)n1 + ClCl → CN(CCl)c1c[nH]c(N)n1 + Cl", "heat_of_reaction_kcal_per_mol": -34.5}
{"reaction": "CN(C)c1c[nH]c(S(C)(=O)=O)n1 + ClCl → CN(CCl)c1c[nH]c(S(C)(=O)=O)n1 + Cl", "heat_of_reaction_kcal_per_mol": -33.0}
{"reaction": "CN(C)c1c[nH]c(S(C)(=O)=O)n1 + ClCl → CN(C)c1nc(S(C)(=O)=O)[nH]c1Cl + Cl", "heat_of_reaction_kcal_per_mol": -23.5}
{"reaction": "CN(C)c1c[nH]c(S(C)(=O)=O)n1 + O[N+](=O)[O-] → CN(C)c1nc(S(C)(=O)=O)[nH]c1[N+](=O)[O-] + O", "heat_of_reaction_kcal_per_mol": -25.7}
{"reaction": "CN(C)c1c[nH]c(S(C)(=O)=O)n1 + ClCl → CN(C)c1c[nH]c(S(=O)(=O)CCl)n1 + Cl", "heat_of_reaction_kcal_per_mol": -23.1}
{"reaction": "CN(C)c1c[nH]c(S)n1 + O[N+](=O)[O-] → CN(C)c1nc(S)[nH]c1[N+](=O)[O-] + O", "heat_of_reaction_kcal_per_mol": -29.9}
{"reaction": "CN(C)c1c[nH]c(S)n1 + ClCl → CN(C)c1nc(S)[nH]c1Cl + Cl", "heat_of_reaction_kcal_per_mol": -24.0}
{"reaction": "CN(C)c1c[nH]c(S)n1 + ClCl → CN(CCl)c1c[nH]c(S)n1 + Cl", "heat_of_reaction_kcal_per_mol": -33.8}
{"reaction": "CN(C)c1c[nH]c([N+](=O)[O-])n1 + ClCl → CN(C)c1nc([N+](=O)[O-])[nH]c1Cl + Cl", "heat_of_reaction_kcal_per_mol": -23.4}
{"reaction": "CN(C)c1c[nH]c([N+](=O)[O-])n1 + O[N+](=O)[O-] → CN(C)c1nc([N+](=O)[O-])[nH]c1[N+](=O)[O-] + O", "heat_of_reaction_kcal_per_mol": -24.6}
{"reaction": "CN(C)c1c[nH]c([N+](=O)[O-])n1 + ClCl → CN(CCl)c1c[nH]c([N+](=O)[O-])n1 + Cl", "heat_of_reaction_kcal_per_mol": -32.9}
{"reaction": "CN(C)c1c[nH]c([N+](=O)[O-])n1 + 3 [H][H] → CN(C)c1c[nH]c(N)n1 + 2 O", "heat_of_reaction_kcal_per_mol": -113.8}
{"reaction": "CN(C)c1nc(Br)c[nH]1 + Cl → CN(C)c1nc(Cl)c[nH]1 + Br", "heat_of_reaction_kcal_per_mol": 0.9}
{"reaction": "CN(C)c1nc(Br)c[nH]1 + O[N+](=O)[O-] → CN(C)c1nc(Br)c([N+](=O)[O-])[nH]1 + O", "heat_of_reaction_kcal_per_mol": -29.0}
{"reaction": "CN(C)c1nc(Br)c[nH]1 + ClCl → CN(C)c1nc(Br)c(Cl)[nH]1 + Cl", "heat_of_reaction_kcal_per_mol": -25.7}
{"reaction": "CN(C)c1nc(Br)c[nH]1 + ClCl → CN(CCl)c1nc(Br)c[nH]1 + Cl", "heat_of_reaction_kcal_per_mol": -32.9}
{"reaction": "CN(C)c1nc(C#N)c[nH]1 + O → CN(C)c1nc(C(N)=O)c[nH]1", "heat_of_reaction_kcal_per_mol": -22.2}
{"reaction": "CN(C)c1nc(C#N)c[nH]1 + ClCl → CN(C)c1nc(C#N)c(Cl)[nH]1 + Cl", "heat_of_reaction_kcal_per_mol": -25.1}
{"reaction": "CN(C)c1nc(C#N)c[nH]1 + C → C#N + Cc1c[nH]c(N(C)C)n1", "heat_of_reaction_kcal_per_mol": 8.3}
{"reaction": "CN(C)c1nc(C#N)c[nH]1 + O[N+](=O)[O-] → CN(C)c1nc(C#N)c([N+](=O)[O-])[nH]1 + O", "heat_of_reaction_kcal_per_mol": -25.9}
{"reaction": "CN(C)c1nc(C#N)c[nH]1 + ClCl → CN(CCl)c1nc(C#N)c[nH]1 + Cl", "heat_of_reaction_kcal_per_mol": -32.4}
{"reaction": "CN(C)c1nc(C(=O)O)c[nH]1 + ClCl → CN(CCl)c1nc(C(=O)O)c[nH]1 + Cl", "heat_of_reaction_kcal_per_mol": -32.2}
{"reaction": "CN(C)c1nc(C(=O)O)c[nH]1 + ClCl → CN(C)c1nc(C(=O)O)c(Cl)[nH]1 + Cl", "heat_of_reaction_kcal_per_mol": -24.5}
{"reaction": "CN(C)c1nc(C(=O)O)c[nH]1 → CN(C)c1ncc[nH]1 + O=C=O", "heat_of_reaction_kcal_per_mol": -1.5}
{"reaction": "CN(C)c1nc(C(=O)O)c[nH]1 + C → Cc1c[nH]c(N(C)C)n1 + O=CO", "heat_of_reaction_kcal_per_mol": 10.9}
{"reaction": "CN(C)c1nc(C(=O)O)c[nH]1 + O[N+](=O)[O-] → CN(C)c1nc(C(=O)O)c([N+](=O)[O-])[nH]1 + O", "heat_of_reaction_kcal_per_mol": -23.8}
{"reaction": "CN(C)c1nc(C(=O)O)c[nH]1 + CO → COC(=O)c1c[nH]c(N(C)C)n1 + O", "heat_of_reaction_kcal_per_mol": -2.7}
{"reaction": "CN(C)c1nc(C(=O)O)c[nH]1 + CN → CNC(=O)c1c[nH]c(N(C)C)n1 + O", "heat_of_reaction_kcal_per_mol": -8.8}
{"reaction": "CN(C)c1nc(C2CC2)c[nH]1 + O[N+](=O)[O-] → CN(C)c1nc(C2CC2)c([N+](=O)[O-])[nH]1 + O", "heat_of_reaction_kcal_per_mol": -33.8}
{"reaction": "CN(C)c1nc(C2CC2)c[nH]1 + ClCl → CN(C)c1nc(C2CC2)c(Cl)[nH]1 + Cl", "heat_of_reaction_kcal_per_mol": -27.0}
{"reaction": "CN(C)c1nc(C2CC2)c[nH]1 + ClCl → CN(C)c1nc(C2CC2Cl)c[nH]1 + Cl", "heat_of_reaction_kcal_per_mol": -29.2}
{"reaction": "CN(C)c1nc(C2CC2)c[nH]1 + ClCl → CN(CCl)c1nc(C2CC2)c[nH]1 + Cl", "heat_of_reaction_kcal_per_mol": -30.8}
{"reaction": "CN(C)c1nc(C2CC2)c[nH]1 + [H][H] → CC(C)c1c[nH]c(N(C)C)n1", "heat_of_reaction_kcal_per_mol": -36.7}
{"reaction": "CN(C)c1nc(C2CC2)c[nH]1 + [H][H] → CCCc1c[nH]c(N(C)C)n1", "heat_of_reaction_kcal_per_mol": -35.4}
{"reaction": "CN(C)c1nc(CO)c[nH]1 + ClCl → CN(C)c1nc(CO)c(Cl)[nH]1 + Cl", "heat_of_reaction_kcal_per_mol": -26.4}
{"reaction": "CN(C)c1nc(CO)c[nH]1 + ClCl → CN(CCl)c1nc(CO)c[nH]1 + Cl", "heat_of_reaction_kcal_per_mol": -32.3}
{"reaction": "CN(C)c1nc(CO)c[nH]1 + O[N+](=O)[O-] → CN(C)c1nc(CO)c([N+](=O)[O-])[nH]1 + O", "heat_of_reaction_kcal_per_mol": -32.5}
{"reaction": "CN(C)c1nc(CO)c[nH]1 + ClCl → CN(C)c1nc(C(O)Cl)c[nH]1 + Cl", "heat_of_reaction_kcal_per_mol": -34.1}
{"reaction": "CN(C)c1nc(CO)c[nH]1 → CN(C)c1nc(C=O)c[nH]1 + [H][H]", "heat_of_reaction_kcal_per_mol": 14.4}
{"reaction": "CN(C)c1nc(CO)c[nH]1 + C → CO + Cc1c[nH]c(N(C)C)n1", "heat_of_reaction_kcal_per_mol": 5.8}
{"reaction": "CN(C)c1nc(Cc2ccccc2)c[nH]1 + O[N+](=O)[O-] → CN(C)c1nc(Cc2ccccc2)c([N+](=O)[O-])[nH]1 + O", "heat_of_reaction_kcal_per_mol": -33.0}
{"reaction": "CN(C)c1nc(Cc2ccccc2)c[nH]1 + ClCl → CN(C)c1nc(Cc2cccc(Cl)c2)c[nH]1 + Cl", "heat_of_reaction_kcal_per_mol": -29.9}
{"reaction": "CN(C)c1nc(Cc2ccccc2)c[nH]1 + ClCl → CN(C)c1nc(Cc2ccccc2Cl)c[nH]1 + Cl", "heat_of_reaction_kcal_per_mol": -29.7}
{"reaction": "CN(C)c1nc(Cc2ccccc2)c[nH]1 + C → Cc1c[nH]c(N(C)C)n1 + Cc1ccccc1", "heat_of_reaction_kcal_per_mol": 3.2}
{"reaction": "CN(C)c1nc(Cc2ccccc2)c[nH]1 + ClCl → CN(CCl)c1nc(Cc2ccccc2)c[nH]1 + Cl", "heat_of_reaction_kcal_per_mol": -33.4}
{"reaction": "CN(C)c1nc(Cc2ccccc2)c[nH]1 + O[N+](=O)[O-] → CN(C)c1nc(Cc2ccccc2[N+](=O)[O-])c[nH]1 + O", "heat_of_reaction_kcal_per_mol": -29.4}
{"reaction": "CN(C)c1nc(Cc2ccccc2)c[nH]1 + ClCl → CN(C)c1nc(C(Cl)c2ccccc2)c[nH]1 + Cl", "heat_of_reaction_kcal_per_mol": -28.4}
{"reaction": "CN(C)c1nc(Cl)c[nH]1 + ClCl → CN(CCl)c1nc(Cl)c[nH]1 + Cl", "heat_of_reaction_kcal_per_mol": -32.9}
{"reaction": "CN(C)c1nc(Cl)c[nH]1 + ClCl → CN(C)c1nc(Cl)c(Cl)[nH]1 + Cl", "heat_of_reaction_kcal_per_mol": -25.6}
{"reaction": "CN(C)c1nc(Cl)c[nH]1 + O[N+](=O)[O-] → CN(C)c1nc(Cl)c([N+](=O)[O-])[nH]1 + O", "heat_of_reaction_kcal_per_mol": -29.0}